Reaction energies, calculated (gas phase, 298.15 K, machine-learned potential, ±0.04 eV)

{"reaction": "CC(=S)c1ccc(F)cc1 + C (methane) ⇌ CC (ethane) + Fc1ccc(C=S)cc1", "type": "exchange of groups with methane", "heat_of_reaction_ev": 0.256, "delta_g_ev": 0.211}
{"reaction": "CS(=O)(=O)COC(=O)c1cccc([N+](=O)[O-])c1 + ClCl (chlorine) ⇌ CS(=O)(=O)COC(=O)c1cc(Cl)cc([N+](=O)[O-])c1 + Cl (hydrogen chloride)", "type": "chlorination of the aromatic ring", "heat_of_reaction_ev": -1.169, "delta_g_ev": -1.137}
{"reaction": "CN(C)NC(=O)NC1CO1 + ClCl (chlorine) ⇌ CN(C)NC(=O)NC1OC1Cl + Cl (hydrogen chloride)", "type": "chlorination of a saturated carbon", "heat_of_reaction_ev": -1.382, "delta_g_ev": -1.349}
{"reaction": "O=C(OC(c1ncn[nH]1)S(=O)(=O)CC=NO)c1nnon1 + ClCl (chlorine) ⇌ O=C(OC(Cl)(c1ncn[nH]1)S(=O)(=O)CC=NO)c1nnon1 + Cl (hydrogen chloride)", "type": "chlorination of a saturated carbon", "heat_of_reaction_ev": -0.881, "delta_g_ev": -0.864}